Computed bonds broken and formed (isolated molecules, 298.15 K, bond dissociation enthalpies in kcal/mol, ±0.5 kcal/mol)

CC(=O)NC1CCC(=O)C(CO)C1 + N → CC(=O)NC1CCC(=O)C(CN)C1 + O
Broken: C-O in CC(=O)NC1CCC(=O)C(CO)C1 96.9, N-H in N 107.2
Formed: C-N in CC(=O)NC1CCC(=O)C(CN)C1 87.2, O-H in O 118.6
ΔH = 204.1 - 205.8 = -1.7 kcal/mol

FCC1OCOO1 + Cl → ClCC1OCOO1 + F
Broken: C-F in FCC1OCOO1 112.0, Cl-H in Cl 103.0
Formed: C-Cl in ClCC1OCOO1 84.4, F-H in F 136.3
ΔH = 215.0 - 220.7 = -5.7 kcal/mol

CCc1ccc(C(F)(F)F)s1 + O → OC(F)(F)F + CCc1cccs1
Broken: C-C in CCc1ccc(C(F)(F)F)s1 113.7, O-H in O 118.6
Formed: C-O in OC(F)(F)F 114.6, C-H in CCc1cccs1 117.5
ΔH = 232.3 - 232.1 = 0.2 kcal/mol